# Conformers of C[Si](C)(C)[C@H]1C[C@H](C[C@@H]2CCCC[C@H]2NO)[C@H](N)C1 (calculated, isolated molecules, atoms numbered as in the SMILES, hydrogens last, from a machine-learned potential, ±0.1 kcal/mol)

conformer: shape | ΔE (kcal/mol)
1: C1-Si2-C5-C6 -174°; C6-C7-C8-C9 -178°; C7-C8-C9-C10 -69°; C13-C14-N15-O16 78°; C14-N15-O16-H46 -126°; C8 on C9 equatorial; N15 on C14 equatorial | 0.00
2: C1-Si2-C5-C6 -57°; C6-C7-C8-C9 -176°; C7-C8-C9-C10 -60°; C13-C14-N15-O16 -69°; C14-N15-O16-H46 122°; C8 on C9 equatorial; N15 on C14 equatorial | 1.51
3: C1-Si2-C5-C6 -176°; C6-C7-C8-C9 173°; C7-C8-C9-C10 -94°; C13-C14-N15-O16 -60°; C14-N15-O16-H46 -125°; C8 on C9 equatorial; N15 on C14 equatorial | 2.08
4: C1-Si2-C5-C6 -170°; C6-C7-C8-C9 62°; C7-C8-C9-C10 -151°; C13-C14-N15-O16 56°; C14-N15-O16-H46 128°; C8 on C9 equatorial; N15 on C14 equatorial | 2.85
5: C1-Si2-C5-C6 -175°; C6-C7-C8-C9 -176°; C7-C8-C9-C10 -53°; C13-C14-N15-O16 -146°; C14-N15-O16-H46 -123°; C8 on C9 equatorial; N15 on C14 equatorial | 3.76